## Geometry (computed, gas phase, Å, at the energy minimum)

32
C9H13N5O4S
C 0.812 -0.393 -0.850
H 1.508 0.440 -0.784
C 1.884 -3.274 1.846
C -0.585 3.810 -1.526
C -0.018 2.556 -0.911
C 1.194 -1.451 0.138
H 1.436 0.406 2.972
H 2.197 -4.058 2.521
O -3.083 -0.259 -1.301
H 1.712 0.979 1.319
N 1.751 -2.039 2.363
N -0.855 1.473 -0.999
S -1.816 -0.866 -1.545
C 1.134 0.289 1.933
N 1.647 -3.649 0.602
H -0.956 -2.849 -1.048
H -0.454 3.762 -2.606
O -1.290 -0.981 -2.863
N -1.822 -2.343 -0.890
O 1.089 2.517 -0.406
H -1.648 3.920 -1.318
C 1.397 -1.112 1.495
H -2.125 -2.343 0.074
O -1.024 -0.113 0.763
N 1.282 -2.703 -0.277
H -0.040 4.664 -1.140
H -1.809 1.651 -1.277
H 0.846 -0.795 -1.860
C -0.609 0.127 -0.561
H -0.894 0.324 2.696
C -0.362 0.620 1.796
H -0.498 1.691 1.642

Structure: CC(=O)N[C@@]1(S(N)(=O)=O)Cc2nncnc2CCO1

20
C9H9FS
H -2.191 -2.449 1.270
H -0.631 0.033 2.108
C -0.679 -1.011 1.803
C 0.145 2.125 -1.089
C 0.152 -1.270 0.563
H -2.663 -1.329 2.578
C 0.541 -0.122 -0.277
H -0.455 3.023 -1.087
H 2.906 0.798 -2.535
H 2.245 -1.114 -1.113
C -2.126 -1.426 1.636
C -0.210 1.060 -0.270
S 0.571 -2.806 0.201
H 1.551 2.871 -2.529
C 1.664 -0.203 -1.110
C 1.268 2.036 -1.903
C 2.029 0.869 -1.908
H -1.096 1.136 0.341
H -0.266 -1.619 2.608
F -2.755 -0.601 0.711

Structure: FCCC(=S)c1ccccc1

41
C13H19F3O6
F -4.972 -1.440 0.515
C 1.794 0.035 -0.192
C -0.890 -1.094 0.172
F -4.644 -1.786 -1.577
H 2.663 1.719 -1.835
O 2.930 0.878 -0.141
F -5.042 0.206 -0.861
C 0.394 1.239 1.582
H 0.380 0.951 -2.579
H -2.958 -3.808 -2.156
H 4.283 -0.081 1.088
O 2.139 2.054 -2.570
H -0.557 2.495 -0.655
H -1.820 -3.500 0.671
H 0.246 2.685 -2.823
O -0.231 -1.717 0.966
O -0.637 0.109 -0.314
C 1.635 1.870 2.218
C 3.670 0.826 1.073
H 1.351 2.194 3.220
H -3.525 -3.278 0.203
C -4.416 -0.923 -0.587
C -2.141 -3.452 -1.534
C 0.766 1.921 -2.248
H 3.474 1.205 3.144
C 2.813 0.902 2.330
C 0.461 2.120 -0.767
H -1.255 -4.066 -1.670
H 1.719 -0.358 -1.208
C -2.146 -1.677 -0.487
H 0.143 0.341 2.146
H 1.940 2.768 1.677
O -3.113 -0.642 -0.409
H 2.436 -0.088 2.596
H 1.889 -0.804 0.493
H -0.451 1.925 1.664
H 4.336 1.685 1.020
H 1.135 2.881 -0.375
C 0.545 0.868 0.109
C -2.494 -3.111 -0.082
O -1.851 -2.054 -1.817

Structure: O=C(O[C@@]1(CCO)CCCCOC1)[C@]1(OC(F)(F)F)CCO1

21
C6H8N6O
C 1.042 0.278 1.105
N -0.268 -0.552 -1.401
H 1.059 -1.855 1.418
O -0.375 1.815 2.338
H 1.965 -1.304 0.011
H -1.076 -1.431 0.260
N -0.916 -0.291 2.549
H -1.313 2.079 -2.705
N -1.500 1.703 3.208
C -0.107 0.563 2.002
H -0.037 -2.479 -0.726
N 0.496 -0.633 -2.477
C -0.146 -1.486 -0.299
N -1.057 0.510 -1.331
C 1.050 -1.154 0.584
H 1.958 0.477 1.664
N -1.771 0.491 3.297
C 0.165 0.454 -3.180
H 1.014 0.994 0.284
H 0.617 0.655 -4.133
C -0.801 1.165 -2.467

Structure: c1cnn(CCCc2nnno2)n1

22
C7H12O3
H 0.839 2.383 -2.283
O 2.226 -0.781 0.560
H -1.091 2.118 -0.391
H 2.546 1.236 -0.883
H 2.203 0.080 -2.173
C 0.567 1.493 -1.719
H 0.519 2.619 0.117
C -1.169 -1.253 1.252
C -2.535 -1.869 1.271
C -0.047 1.816 -0.354
O -0.200 -1.704 1.819
H 0.456 0.724 1.489
H -3.283 -1.117 1.508
C 0.136 0.540 0.465
H -0.137 0.917 -2.323
O -1.143 -0.136 0.517
C 1.764 0.626 -1.341
H -2.761 -2.262 0.281
H -2.557 -2.674 1.996
H 1.790 -1.319 1.231
H 0.677 -1.135 -0.762
C 1.200 -0.303 -0.275

Structure: CC(=O)O[C@@H]1CCC[C@H]1O

24
C8H14BrN
H 1.607 2.709 -1.442
H 0.657 -1.262 -0.773
H -1.140 0.279 -2.259
C 0.584 -1.575 2.445
H 1.581 -2.553 0.885
H -2.301 0.814 0.613
C -1.651 -0.034 0.421
Br 1.185 -2.793 3.753
N 0.689 -0.836 0.137
C -0.174 0.777 -2.182
H -3.248 -1.400 0.364
C -0.184 0.302 0.319
H -0.676 2.137 -0.618
H -1.563 -2.117 0.120
C 1.453 1.952 -0.673
H 0.607 0.063 -2.453
C 0.963 -1.712 1.170
H -0.142 1.574 -2.924
C -2.181 -1.246 0.288
H 1.600 2.422 0.300
C 0.061 1.346 -0.787
H -0.059 -0.802 2.828
H 0.117 0.772 1.262
H 2.215 1.182 -0.793

Structure: C=C[C@@H](N/C=C/Br)C(C)C